**Conformers (computed, gas phase, atoms numbered as in the SMILES, hydrogens last, from a machine-learned potential, ±0.4 kJ/mol)**

**CO[C@]1(F)[C@H](CCO)C[C@@H]2COC[C@]21C(C)C**

conformer: shape | relative energy (kJ/mol)
- 1: C1-O2-C3-F4 -46°; C3-C5-C6-C7 86°; C5-C6-C7-O8 -75°; C6-C7-O8-H26 22°; C13-C14-C15-C16 54°; hydrogen bond O8-H···O2 1.85 Å | 0.00
- 2: C1-O2-C3-F4 45°; C3-C5-C6-C7 177°; C5-C6-C7-O8 -60°; C6-C7-O8-H26 180°; C13-C14-C15-C16 -73° | 3.32
- 3: C1-O2-C3-F4 -45°; C3-C5-C6-C7 172°; C5-C6-C7-O8 -180°; C6-C7-O8-H26 -179°; C13-C14-C15-C16 -72° | 3.50
- 4: C1-O2-C3-F4 -46°; C3-C5-C6-C7 77°; C5-C6-C7-O8 62°; C6-C7-O8-H26 -86°; C13-C14-C15-C16 -69° | 4.28
- 5: C1-O2-C3-F4 44°; C3-C5-C6-C7 174°; C5-C6-C7-O8 179°; C6-C7-O8-H26 61°; C13-C14-C15-C16 52° | 6.95

**CO[C@]1(F)[C@@H](CCO)C[C@H]2COC[C@]21C(C)C**

- 1: C1-O2-C3-F4 -51°; C3-C5-C6-C7 -55°; C5-C6-C7-O8 -49°; C6-C7-O8-H26 78°; C13-C14-C15-C16 -176°; hydrogen bond O8-H···O2 2.08 Å | 0.00
- 2: C1-O2-C3-F4 -53°; C3-C5-C6-C7 -163°; C5-C6-C7-O8 -63°; C6-C7-O8-H26 -177°; C13-C14-C15-C16 -178° | 7.89
- 3: C1-O2-C3-F4 -53°; C3-C5-C6-C7 -176°; C5-C6-C7-O8 176°; C6-C7-O8-H26 59°; C13-C14-C15-C16 -178° | 9.08
- 4: C1-O2-C3-F4 57°; C3-C5-C6-C7 -73°; C5-C6-C7-O8 -62°; C6-C7-O8-H26 -175°; C13-C14-C15-C16 79° | 12.15

**CO[C@]1(F)C[C@H]1F**

conformer: shape; relative energy (kJ/mol)
- 1: C1-O2-C3-F4 -66°; 0.00
- 2: C1-O2-C3-F4 71°; 0.89

**CO[C@]1(F)C[C@H]2CC[C@H]21**

- 1: C1-O2-C3-F4 61°; 0.00
- 2: C1-O2-C3-F4 -60°; 0.07
- 3: C1-O2-C3-F4 63°; 1.28
- 4: C1-O2-C3-F4 -177°; 19.17